Geometry and vibrations, computed (gas phase, Å, at the energy minimum)

**CC[C@@H]1C[C@@H](N)[C@@](C)(NN)[C@H](C(N)=O)C1, C10H22N4O**

37
CC[C@@H]1C[C@@H](N)[C@@](C)(NN)[C@H](C(N)=O)C1
H -0.7199 -0.4831 -3.3364
H 2.8921 2.5436 1.3633
H 2.3589 0.3611 2.4534
C 0.1577 0.4019 -1.0849
C -0.6540 -0.8754 -0.7524
H -0.5604 1.2291 -1.1715
N -1.7613 -0.9586 -1.7275
N -2.6316 -2.0540 -1.4119
H -2.0477 1.1144 0.6898
H 1.5847 3.3202 2.2530
O 2.0748 0.6458 -2.5242
H -0.1530 1.6920 1.4011
H -1.6464 -1.7596 0.9121
H -2.8879 0.0434 1.5573
H -3.3529 -1.7292 -0.7748
H 1.1346 1.1328 3.4396
C 0.5654 0.8610 1.3943
H 1.6602 1.6848 -0.2847
H -2.2920 -0.1006 -1.6072
C -0.1685 -0.4332 1.7218
H -3.0809 -2.3322 -2.2725
H 0.5776 -2.2200 -1.9042
C 0.2077 -2.1245 -0.8843
C -1.2334 -0.7756 0.6834
C 1.6166 1.1648 2.4588
H 2.9938 2.7028 3.1105
H 0.6489 -0.1296 -4.3688
H 1.0652 -2.0885 -0.2162
H 1.9629 -0.0003 0.0132
C 1.1732 0.7555 0.0024
H 0.5631 -1.2441 1.7825
H -0.3850 -3.0063 -0.6524
N 0.1441 0.0148 -3.5121
C 0.8968 0.3483 -2.4326
C 2.3122 2.5079 2.2838
N -2.3736 0.1553 0.6925
H -0.6418 -0.3650 2.7054

Vibrational wavenumbers, cm⁻¹: 47, 66, 88, 113, 138, 160, 162, 203, 221, 226, 241, 250, 268, 301, 324, 342, 358, 370, 396, 412, 427, 467, 490, 534, 553, 576, 603, 660, 672, 733, 769, 784, 841, 873, 877, 886, 919, 932, 951, 958, 1000, 1007, 1027, 1066, 1084, 1092, 1101, 1124, 1139, 1145, 1165, 1178, 1199, 1206, 1221, 1256, 1275, 1297, 1300, 1318, 1327, 1346, 1348, 1356, 1379, 1387, 1402, 1408, 1415, 1420, 1432, 1479, 1492, 1497, 1502, 1508, 1514, 1517, 1538, 1618, 1657, 1664, 1750, 2975, 2986, 3015, 3020, 3037, 3045, 3054, 3056, 3060, 3065, 3109, 3113, 3125, 3132, 3145, 3452, 3458, 3464, 3492, 3572, 3578, 3672
Zero-point energy: 9.111 eV
Entropy at 298.15 K (vibrations below 60 cm^-1 counted as 60): 523.6 J/(mol K)
Rotational constants (GHz): 0.772, 0.494, 0.347

**CC[C@@H]1C[C@@H](N)[C@](C)(NN)[C@H](C(N)=O)C1, C10H22N4O**

37
CC[C@@H]1C[C@@H](N)[C@](C)(NN)[C@H](C(N)=O)C1
H -3.1758 -1.3027 -0.0708
H 3.2524 1.5982 0.1675
C 2.5217 1.4710 0.9707
H -1.7657 2.3370 0.7081
C 2.5044 2.7268 1.8324
H -2.3128 -2.0517 -1.4208
C -2.4032 -1.1433 -0.8225
H -0.2107 -2.6426 -0.0481
C 0.1201 0.7950 1.4030
H -2.8198 1.3544 -0.0252
H 2.0202 0.2126 -1.4132
H 1.8731 2.6036 2.7111
C 1.3196 -0.0504 -0.6159
N -1.5227 -2.4898 1.4958
H 3.5060 2.9759 2.1806
H 0.4920 -0.0206 2.0255
H 2.8624 0.6184 1.5655
H -0.4391 0.4679 -1.7122
C -1.0667 -0.8131 -0.1526
N 0.0456 -1.0889 -3.5610
N -0.5325 -1.9451 0.6145
H -2.0412 -3.2339 1.0407
H 0.2292 -1.7487 -4.2946
C 1.1727 1.1244 0.3467
H 1.7299 -0.9138 -0.0895
N -1.8318 1.5168 0.1183
C -0.0336 -0.4240 -1.2282
H -1.0282 -2.9013 2.2742
H -2.7204 -0.3375 -1.4845
C -1.2243 0.3736 0.8175
H 0.8283 1.9911 -0.2288
H -0.1354 -0.1312 -3.7886
O 0.4048 -2.6703 -2.0033
H -1.8531 0.0126 1.6369
H 2.1262 3.5792 1.2662
C 0.1532 -1.5045 -2.2735
H -0.0447 1.6545 2.0582

Vibrational wavenumbers, cm⁻¹: 36, 58, 88, 110, 130, 149, 166, 193, 199, 218, 231, 245, 258, 280, 284, 299, 306, 342, 356, 375, 406, 434, 460, 493, 540, 578, 604, 650, 675, 730, 770, 779, 836, 847, 868, 894, 923, 927, 948, 970, 994, 1029, 1038, 1044, 1065, 1087, 1093, 1095, 1123, 1144, 1157, 1183, 1187, 1204, 1230, 1254, 1289, 1292, 1307, 1315, 1324, 1345, 1359, 1377, 1382, 1394, 1401, 1406, 1416, 1420, 1435, 1477, 1489, 1497, 1505, 1507, 1513, 1516, 1541, 1625, 1657, 1675, 1741, 3006, 3017, 3019, 3027, 3030, 3032, 3036, 3049, 3055, 3085, 3090, 3104, 3106, 3117, 3117, 3456, 3485, 3497, 3573, 3579, 3607, 3752
Zero-point energy: 9.090 eV
Entropy at 298.15 K (vibrations below 60 cm^-1 counted as 60): 534.5 J/(mol K)
Rotational constants (GHz): 0.765, 0.457, 0.380

**CC[C@@H]1C[C@@H](N)[C@@H](CNO)[C@H](N)[C@@H]1S(C)(=O)=O, C10H23N3O3S**

40
CC[C@@H]1C[C@@H](N)[C@@H](CNO)[C@H](N)[C@@H]1S(C)(=O)=O
H -0.3602 1.1859 3.3135
O -1.3323 -1.5771 -2.4285
C -0.5322 -1.5201 0.4813
H 1.7776 5.1745 0.9767
H 1.2506 -1.4128 -0.7340
H -1.1772 -0.2104 3.3619
H 1.4728 0.2174 0.9454
H 1.2584 1.6703 -1.5528
H -0.5351 3.0876 1.9415
C -1.2210 0.6709 1.5190
H 0.1088 -1.6070 1.3652
S -0.3462 -0.5643 -2.1765
C 0.8847 0.5266 0.0774
H -1.4162 -3.3555 1.0458
H -0.1944 -4.8767 -0.4140
H -2.3546 -1.1540 1.5639
O 0.8771 4.8987 1.1582
H 1.0925 2.4020 1.9926
N 0.7569 3.6817 0.3971
N -0.5550 0.3442 2.7867
C 1.0229 -0.8743 -3.2512
H 1.3000 -1.9224 -3.1769
H 0.4960 -3.5524 -1.3319
C 0.3730 -0.7970 -0.5261
H -2.3020 -0.3865 -0.0132
H 2.3097 1.9029 -0.3645
H 1.8441 -0.2228 -2.9657
H -0.8381 1.7548 -0.2676
H 0.9910 -3.8160 0.3439
O -0.7259 0.8157 -2.3521
H 0.0014 3.8878 -0.2504
N 1.8057 1.1764 -0.8554
H -2.0907 1.3223 1.6742
C 0.1428 -3.8440 -0.3428
C 0.2685 2.6649 1.3259
H -1.7750 -2.9127 -0.6135
C -1.7001 -0.6205 0.8688
C -0.9843 -2.9385 0.1323
H 0.6598 -0.6463 -4.2509
C -0.2539 1.4266 0.5966

Vibrational wavenumbers, cm⁻¹: 32, 60, 82, 90, 97, 111, 156, 172, 175, 202, 208, 230, 239, 258, 270, 277, 282, 291, 313, 320, 335, 353, 369, 392, 416, 426, 475, 493, 511, 552, 587, 643, 660, 740, 774, 797, 847, 862, 886, 910, 929, 952, 960, 973, 984, 987, 1003, 1029, 1043, 1067, 1078, 1098, 1102, 1115, 1130, 1141, 1154, 1166, 1194, 1205, 1228, 1249, 1258, 1281, 1294, 1303, 1316, 1320, 1338, 1346, 1347, 1378, 1379, 1384, 1389, 1400, 1410, 1413, 1414, 1420, 1434, 1457, 1476, 1490, 1493, 1500, 1506, 1515, 1528, 1662, 1668, 2970, 2988, 3016, 3025, 3030, 3034, 3040, 3052, 3056, 3066, 3068, 3073, 3097, 3116, 3126, 3165, 3175, 3464, 3488, 3495, 3574, 3577, 3839
Zero-point energy: 9.567 eV
Entropy at 298.15 K (vibrations below 60 cm^-1 counted as 60): 578.1 J/(mol K)
Rotational constants (GHz): 0.638, 0.314, 0.247

**CC[C@@H]1C[C@@H](N)[C@@H](F)c2cn(CN[C@H]3CCNC[C@H]3NN)cc21, C16H29FN6**

52
CC[C@@H]1C[C@@H](N)[C@@H](F)c2cn(CN[C@H]3CCNC[C@H]3NN)cc21
C 2.1764 2.8860 3.9004
C 0.0235 0.2002 -3.3443
C -0.0550 2.3757 3.1528
H -2.5475 -0.1289 -2.6891
N 0.9482 3.4125 3.3324
H -0.3244 1.8849 4.1030
C -2.8439 -2.2145 -2.2650
N -0.7247 1.9253 0.2515
H 1.1385 1.1542 0.3188
H -1.3521 -3.5984 -2.3690
H -2.3721 -1.1931 -4.0836
H 1.5664 0.2659 3.6649
H -0.9558 2.8168 2.7303
H 3.3199 -0.3775 1.9813
H -1.2048 0.5148 -5.1112
H -0.3072 0.4836 2.2221
H -1.0433 -2.1362 1.7722
H 1.1488 -1.7691 2.6062
H -0.3944 1.0505 -2.7977
N 0.6482 -1.5013 0.6380
H -0.2019 -1.9174 -3.3902
H -0.6744 2.6588 -0.4414
C 1.7748 0.7452 2.6943
C -0.6651 -1.8379 0.8097
C -0.3212 -1.2983 -1.3578
C -0.1556 0.4009 -4.8426
C 0.4355 1.2941 2.1959
H 1.0902 0.1791 -3.1095
C -2.7208 -1.9429 -0.7661
H 2.9913 2.3652 1.9868
H 0.5791 4.1534 3.9103
H 0.2389 -0.4515 -5.3972
H 0.3700 1.2925 -5.1809
C -1.2941 -1.7230 -0.4080
N 2.3455 -0.2289 1.7627
H 2.8745 3.7077 4.0563
H -2.8230 -4.2394 -2.1844
N 0.5740 1.8121 0.8448
C 1.6639 -1.4969 1.6783
H -3.9046 -2.2052 -2.5212
N -2.3159 -3.5109 -2.6705
H -0.9598 1.0594 -0.2283
H 3.6962 1.4636 3.3430
C -0.6203 -1.0831 -2.8155
H -3.3419 -1.0850 -0.4949
H 2.0141 2.3954 4.8756
H 1.8510 -0.8737 -1.0005
F -3.2430 -3.0259 -0.0521
C 2.7686 1.8725 2.9330
C -2.1407 -1.0897 -3.0246
H 2.4002 -2.2689 1.4543
C 0.8697 -1.1725 -0.6739

Vibrational wavenumbers, cm⁻¹: 25, 27, 36, 55, 85, 96, 112, 116, 134, 151, 171, 176, 203, 221, 235, 245, 252, 266, 275, 289, 305, 314, 327, 360, 366, 378, 396, 420, 442, 447, 496, 521, 533, 579, 594, 618, 636, 652, 655, 686, 721, 743, 778, 782, 802, 809, 838, 842, 850, 891, 894, 910, 913, 916, 944, 950, 971, 985, 1012, 1028, 1033, 1039, 1058, 1068, 1084, 1086, 1111, 1115, 1130, 1135, 1144, 1158, 1170, 1175, 1178, 1189, 1197, 1215, 1224, 1231, 1250, 1259, 1285, 1290, 1297, 1312, 1318, 1330, 1338, 1344, 1344, 1349, 1357, 1363, 1372, 1379, 1390, 1400, 1410, 1413, 1417, 1423, 1428, 1429, 1449, 1459, 1480, 1483, 1484, 1490, 1496, 1499, 1507, 1508, 1511, 1514, 1515, 1571, 1608, 1670, 1671, 2911, 2919, 2929, 2968, 2997, 3002, 3013, 3024, 3028, 3034, 3037, 3063, 3064, 3080, 3084, 3101, 3102, 3106, 3111, 3120, 3254, 3257, 3431, 3488, 3492, 3552, 3556, 3567, 3574
Zero-point energy: 12.615 eV
Entropy at 298.15 K (vibrations below 60 cm^-1 counted as 60): 646.5 J/(mol K)
Rotational constants (GHz): 0.453, 0.146, 0.135